## Electron affinities of radicals, computed (gas phase, 298.15 K, from a machine-learned potential, ±0.5 kcal/mol)

radical: anion, electron affinity (kcal/mol)
- CCC([NH])CSC: CCC([NH-])CSC, 26.4
- [NH]Cc1ccns1: [NH-]Cc1ccns1, 33.3
- O=C([CH]O)NCCO: O=C([CH-]O)NCCO, 35.6
- NC(=O)[C]1CCC(S)C1: NC(=O)[C-]1CCC(S)C1, 35.6
- N[C](B(O)O)C(=O)O: N[C-](B(O)O)C(=O)O, 38.9
- C=C(C[O])C1CC1: C=C(C[O-])C1CC1, 45.6
- CSCN=C[CH]C=O: CSCN=C[CH-]C=O, 59.0
- NC(=O)C1CCC([S])C1: NC(=O)C1CCC([S-])C1, 63.4
- [O]CCNC(=O)CO: O=C(CO)NCC[O-], 67.1
- N#C[CH]C(=O)C=[N+]=[N-]: N#C[CH-]C(=O)C=[N+]=[N-], 69.5
- O=C(CO)[N]CCO: O=C(CO)[N-]CCO, 80.9
- NC(B([O])O)C(=O)O: NC(B([O-])O)C(=O)O, 88.9
- NC(B(O)O)C([O])=O: NC(B(O)O)C(=O)[O-], 95.6